**Computed reaction enthalpies from bond strengths (gas phase, 298.15 K, bond dissociation enthalpies in kJ/mol, machine-learned potential, ±2 kJ/mol)**

Cc1ccc2cc(C=O)oc2c1 + ammonia (N) -> NCc1ccc2cc(C=O)oc2c1 + hydrogen ([H][H]); broken C-H in Cc1ccc2cc(C=O)oc2c1 369.7, N-H in ammonia (N) 448.6; formed C-N in NCc1ccc2cc(C=O)oc2c1 300.7, H-H in hydrogen ([H][H]) 435.4; ΔH 818.3 - 736.1 = 82.2 kJ/mol

Cc1ccc2cc(N(C)C)oc2c1 + chlorine (ClCl) -> hydrogen chloride (Cl) + Cc1ccc2cc(N(C)C)oc2c1Cl; broken H-C in Cc1ccc2cc(N(C)C)oc2c1 479.6, Cl-Cl in chlorine (ClCl) 242.0; formed H-Cl in hydrogen chloride (Cl) 431.1, C-Cl in Cc1ccc2cc(N(C)C)oc2c1Cl 411.9; ΔH 721.6 - 843.0 = -121.4 kJ/mol